# Bond strengths (calculated, isolated molecules, 298.15 K, from a machine-learned potential, ±2 kJ/mol)

## C#CCC(=O)Nc1cccc(OC(C)=O)c1

bond	radicals formed	bond dissociation enthalpy (kJ/mol)
C-H	[C]#CCC(=O)Nc1cccc(OC(C)=O)c1 + hydrogen atom, [H]	559
C-C	[C]#C + [CH2]C(=O)Nc1cccc(OC(C)=O)c1	510
C-H	C#CCC(=O)Nc1cc[c]c(OC(C)=O)c1 + hydrogen atom, [H]	478
C-H	C#CCC(=O)Nc1[c]ccc(OC(C)=O)c1 + hydrogen atom, [H]	477
C-H	C#CCC(=O)Nc1[c]c(OC(C)=O)ccc1 + hydrogen atom, [H]	475
C-N	C#CCC([NH])=O + CC(=O)Oc1c[c]ccc1	474
C-H	C#CCC(=O)Nc1c[c]cc(OC(C)=O)c1 + hydrogen atom, [H]	473
C-O	C#CCC(=O)Nc1c[c]ccc1 + CC([O])=O	418
N-H	C#CCC(=O)[N]c1cccc(OC(C)=O)c1 + hydrogen atom, [H]	417
C-H	C#CCC(=O)Nc1cccc(OC([CH2])=O)c1 + hydrogen atom, [H]	412
C-C	C#CCC(=O)Nc1cccc(O[C]=O)c1 + methyl radical, [CH3]	389
C-N	C#CC[C]=O + CC(=O)Oc1cccc([NH])c1	364
C-H	C#C[CH]C(=O)Nc1cccc(OC(C)=O)c1 + hydrogen atom, [H]	361
C-C	C#C[CH2] + CC(=O)Oc1cccc(N[C]=O)c1	323
C-O	C#CCC(=O)Nc1cccc([O])c1 + acetyl radical, C[C]=O	319

## CCC(C)(C)C(=O)OC

bond	radicals formed	bond dissociation enthalpy (kJ/mol)
C-H	[CH2]C(C)(CC)C(=O)OC + hydrogen atom, [H]	428
C-H	[CH2]CC(C)(C)C(=O)OC + hydrogen atom, [H]	424
C-O	CCC(C)(C)[C]=O + methoxy radical, C[O]	416
C-H	C[CH]C(C)(C)C(=O)OC + hydrogen atom, [H]	415
C-H	[CH2]OC(=O)C(C)(C)CC + hydrogen atom, [H]	415
C-C	CC[C](C)C + CO[C]=O	380
C-C	methyl radical, [CH3] + [CH2]C(C)(C)C(=O)OC	377
C-O	CCC(C)(C)C([O])=O + methyl radical, [CH3]	363
C-C	CC[C](C)C(=O)OC + methyl radical, [CH3]	337
C-C	ethyl radical, [CH2]C + COC(=O)[C](C)C	330

## NC1=CCC1

bond	radicals formed	bond dissociation enthalpy (kJ/mol)
C-H	NC1=[C]CC1 + hydrogen atom, [H]	474
C-N	amino radical, [NH2] + [C]1=CCC1	443
C-H	NC1=C[CH]C1 + hydrogen atom, [H]	383
C-H	NC1=CC[CH]1 + hydrogen atom, [H]	383
N-H	[NH]C1=CCC1 + hydrogen atom, [H]	359

## O=CN1CCC(c2ccccc2)CC1

bond	radicals formed	bond dissociation enthalpy (kJ/mol)
C-H	O=CN1CCC(c2cc[c]cc2)CC1 + hydrogen atom, [H]	473
C-H	O=CN1CCC(c2c[c]ccc2)CC1 + hydrogen atom, [H]	471
C-H	O=CN1CCC(c2[c]cccc2)CC1 + hydrogen atom, [H]	471
C-C	O=CN1CC[CH]CC1 + phenyl radical, [c]1ccccc1	427
C-H	O=CN1C[CH]C(c2ccccc2)CC1 + hydrogen atom, [H]	420
C-H	O=CN1[CH]CC(c2ccccc2)CC1 + hydrogen atom, [H]	405
C-N	formyl radical, [CH]=O + c1ccc(C2CC[N]CC2)cc1	398
C-H	O=[C]N1CCC(c2ccccc2)CC1 + hydrogen atom, [H]	394
C-H	O=CN1CC[C](c2ccccc2)CC1 + hydrogen atom, [H]	371

## CSC(N)C(=O)NCO

bond	radicals formed	bond dissociation enthalpy (kJ/mol)
N-H	CSC(N)C(=O)[N]CO + hydrogen atom, [H]	463
O-H	CSC(N)C(=O)NC[O] + hydrogen atom, [H]	449
N-H	CSC([NH])C(=O)NCO + hydrogen atom, [H]	423
C-N	CSC(N)[C]=O + [NH]CO	418
C-N	CSC(N)C([NH])=O + [CH2]O	411
C-H	[CH2]SC(N)C(=O)NCO + hydrogen atom, [H]	403
C-H	CSC(N)C(=O)N[CH]O + hydrogen atom, [H]	391
C-O	[CH2]NC(=O)C(N)SC + hydroxyl radical, [OH]	388
C-C	CS[CH]N + O=[C]NCO	337
C-H	CS[C](N)C(=O)NCO + hydrogen atom, [H]	329
C-S	methyl radical, [CH3] + NC([S])C(=O)NCO	318
C-N	CS[CH]C(=O)NCO + amino radical, [NH2]	317
C-S	C[S] + N[CH]C(=O)NCO	250

## O=C1CCC(C(=O)O)CC1O

bond	radicals formed	bond dissociation enthalpy (kJ/mol)
O-H	[O]C(=O)C1CCC(=O)C(O)C1 + hydrogen atom, [H]	460
C-O	O=[C]C1CCC(=O)C(O)C1 + hydroxyl radical, [OH]	458
O-H	[O]C1CC(C(=O)O)CCC1=O + hydrogen atom, [H]	451
C-H	O=C1CCC(C(=O)O)[CH]C1O + hydrogen atom, [H]	420
C-H	O=C1C[CH]C(C(=O)O)CC1O + hydrogen atom, [H]	418
C-H	O=C1[CH]CC(C(=O)O)CC1O + hydrogen atom, [H]	387
C-H	O=C(O)[C]1CCC(=O)C(O)C1 + hydrogen atom, [H]	384
C-C	O=C1CC[CH]CC1O + O=[C]O	382
C-O	O=C1[CH]CC(C(=O)O)CC1 + hydroxyl radical, [OH]	375
C-H	O=C1CCC(C(=O)O)C[C]1O + hydrogen atom, [H]	329

## COC(=O)C1(F)CCSCCC(C)O1

bond	radicals formed	bond dissociation enthalpy (kJ/mol)
C-F	COC(=O)[C]1CCSCCC(C)O1 + fluorine atom, [F]	436
C-H	[CH2]C1CCSCCC(F)(C(=O)OC)O1 + hydrogen atom, [H]	431
C-O	methoxy radical, C[O] + CC1CCSCCC(F)([C]=O)O1	418
C-H	[CH2]OC(=O)C1(F)CCSCCC(C)O1 + hydrogen atom, [H]	417
C-H	COC(=O)C1(F)CCSC[CH]C(C)O1 + hydrogen atom, [H]	414
C-H	COC(=O)C1(F)[CH]CSCCC(C)O1 + hydrogen atom, [H]	407
C-H	COC(=O)C1(F)CCSCC[C](C)O1 + hydrogen atom, [H]	405
C-H	COC(=O)C1(F)CCS[CH]CC(C)O1 + hydrogen atom, [H]	404
C-H	COC(=O)C1(F)C[CH]SCCC(C)O1 + hydrogen atom, [H]	394
C-C	COC(=O)C1(F)CCSCC[CH]O1 + methyl radical, [CH3]	375
C-O	methyl radical, [CH3] + CC1CCSCCC(F)(C([O])=O)O1	371
C-C	CO[C]=O + CC1CCSCC[C](F)O1	370

## C=C(C)N1C=CNC=C1

bond	radicals formed	bond dissociation enthalpy (kJ/mol)
C-H	[CH]=C(C)N1C=CNC=C1 + hydrogen atom, [H]	469
C-H	C=C(C)N1C=[C]NC=C1 + hydrogen atom, [H]	416
C-H	C=C(C)N1[C]=CNC=C1 + hydrogen atom, [H]	414
C-C	C=[C]N1C=CNC=C1 + methyl radical, [CH3]	393
C-H	[CH2]C(=C)N1C=CNC=C1 + hydrogen atom, [H]	374
N-H	C=C(C)N1C=C[N]C=C1 + hydrogen atom, [H]	257
C-N	C=[C]C + C1=CNC=C[N]1	251